# Calculated reaction thermochemistry (isolated molecules, 298.15 K, from a machine-learned potential, ±2 kJ/mol)

| reaction | ΔH (kJ/mol) | ΔG (kJ/mol) | log10 K |
| --- | --- | --- | --- |
| C=CCC(=O)NCCl + water (O) = CC(O)CC(=O)NCCl | -63 | -14 | 2.4 |
| C=CCC(=O)NCCl + hydrogen chloride (Cl) = CC(Cl)CC(=O)NCCl | -66 | -19 | 3.3 |
| C=CCC(=O)NCCl + hydrogen chloride (Cl) = O=C(CCCCl)NCCl | -65 | -19 | 3.4 |
| C=CCC(=O)NCCl + water (O) = C=CCC(=O)O + NCCl | 10 | 4 | -0.8 |
| C=CCC(=O)NCCl + water (O) = O=C(CCCO)NCCl | -43 | 8 | -1.3 |
| C=CCC(=O)NCCl + hydrogen ([H][H]) = CCCC(=O)NCCl | -127 | -90 | 15.8 |
| C=CCC(=O)NCCl + methane (C) = propene (C=CC) + CC(=O)NCCl | 15 | 7 | -1.3 |
| C=CCC(=O)NCCl + bromine (BrBr) = O=C(CC(Br)CBr)NCCl | -114 | -62 | 10.9 |
| COc1nc(F)sc1O + chlorine (ClCl) = Oc1sc(F)nc1OCCl + hydrogen chloride (Cl) | -131 | -126 | 22.1 |
| CC#CC(C)(C)CC + methane (C) = ethane (CC) + CC#CC(C)(C)C | 10 | 9 | -1.6 |
| CC#CC(C)(C)CC + methane (C) = C#CC(C)(C)CC + ethane (CC) | 28 | 29 | -5.1 |
| CC#CC(C)(C)CC + chlorine (ClCl) = CC#CC(C)(C)C(C)Cl + hydrogen chloride (Cl) | -130 | -127 | 22.2 |
| CC#CC(C)(C)CC + hydrogen ([H][H]) = CC=CC(C)(C)CC | -159 | -118 | 20.6 |
| CC#CC(C)(C)CC + chlorine (ClCl) = CC#CC(C)(CC)CCl + hydrogen chloride (Cl) | -121 | -119 | 20.8 |